Calculated conformers (isolated molecules, atoms numbered as in the SMILES, hydrogens last, machine-learned potential, ±0.004 eV)

CSc1cc(C)c2ncccc2c1:

conformer	shape	relative energy (eV)
1	C1-S2-C3-C4 180°	0.000
2	C1-S2-C3-C4 55°	0.060

CO[C@@](O)(CBr)c1ccc(F)cc1:

conformer	shape	relative energy (eV)
1	C1-O2-C3-O4 55°; O2-C3-O4-H17 69°; O2-C3-C5-Br6 -67°; O2-C3-C7-C8 144°	0.000
2	C1-O2-C3-O4 -63°; O2-C3-O4-H17 -67°; O2-C3-C5-Br6 55°; O2-C3-C7-C8 162°	0.096
3	C1-O2-C3-O4 60°; O2-C3-O4-H17 66°; O2-C3-C5-Br6 -177°; O2-C3-C7-C8 140°	0.101
4	C1-O2-C3-O4 54°; O2-C3-O4-H17 -88°; O2-C3-C5-Br6 177°; O2-C3-C7-C8 151°	0.166
5	C1-O2-C3-O4 -58°; O2-C3-O4-H17 -67°; O2-C3-C5-Br6 175°; O2-C3-C7-C8 148°	0.178

CC(=O)C[C@@H]1CC[C@@H](CCl)C1:

conformer	shape	relative energy (eV)
1	C1-C2-C4-C5 -173°; C2-C4-C5-C6 -176°; C7-C8-C9-Cl10 -61°	0.000
2	C1-C2-C4-C5 171°; C2-C4-C5-C6 -67°; C7-C8-C9-Cl10 64°	0.011
3	C1-C2-C4-C5 -173°; C2-C4-C5-C6 -174°; C7-C8-C9-Cl10 -177°	0.017
4	C1-C2-C4-C5 170°; C2-C4-C5-C6 -67°; C7-C8-C9-Cl10 -62°	0.020
5	C1-C2-C4-C5 -175°; C2-C4-C5-C6 63°; C7-C8-C9-Cl10 -64°	0.041

CC(=O)C[C@@H]1CC[C@H](CCl)C1:

conformer	shape	relative energy (eV)
1	C1-C2-C4-C5 -171°; C2-C4-C5-C6 -174°; C7-C8-C9-Cl10 -57°	0.000
2	C1-C2-C4-C5 167°; C2-C4-C5-C6 -70°; C7-C8-C9-Cl10 -58°	0.009
3	C1-C2-C4-C5 175°; C2-C4-C5-C6 -67°; C7-C8-C9-Cl10 178°	0.020
4	C1-C2-C4-C5 -170°; C2-C4-C5-C6 -174°; C7-C8-C9-Cl10 63°	0.022

CC[C@@H](O)/C=C/C(C)(C)C:

conformer	shape	relative energy (eV)
1	C1-C2-C3-O4 174°; C2-C3-O4-H17 173°; C2-C3-C5-C6 123°; C5-C6-C7-C8 -1°	0.000
2	C1-C2-C3-O4 60°; C2-C3-O4-H17 174°; C2-C3-C5-C6 122°; C5-C6-C7-C8 120°	0.004
3	C1-C2-C3-O4 -63°; C2-C3-O4-H17 175°; C2-C3-C5-C6 118°; C5-C6-C7-C8 -2°	0.035
4	C1-C2-C3-O4 59°; C2-C3-O4-H17 65°; C2-C3-C5-C6 -130°; C5-C6-C7-C8 121°	0.051
5	C1-C2-C3-O4 -64°; C2-C3-O4-H17 68°; C2-C3-C5-C6 -132°; C5-C6-C7-C8 -1°	0.061

CC[C@@H](O)/C=C\C(C)(C)C:

conformer	shape	relative energy (eV)
1	C1-C2-C3-O4 173°; C2-C3-O4-H17 169°; C2-C3-C5-C6 129°; C5-C6-C7-C8 178°	0.000
2	C1-C2-C3-O4 171°; C2-C3-O4-H17 171°; C2-C3-C5-C6 115°; C5-C6-C7-C8 -115°	0.023
3	C1-C2-C3-O4 62°; C2-C3-O4-H17 177°; C2-C3-C5-C6 110°; C5-C6-C7-C8 -1°	0.036
4	C1-C2-C3-O4 63°; C2-C3-O4-H17 -59°; C2-C3-C5-C6 105°; C5-C6-C7-C8 -174°	0.061
5	C1-C2-C3-O4 58°; C2-C3-O4-H17 92°; C2-C3-C5-C6 129°; C5-C6-C7-C8 -64°	0.063